**Conformers of C=Cc1cc(NC(=O)CCCN)nc(NO)n1, calculated (gas phase, atoms numbered as in the SMILES, hydrogens last, ±0.4 kJ/mol)**

| conformer | shape | ΔE (kJ/mol) |
| --- | --- | --- |
| 1 | C1-C2-C3-C4 178°; C4-C5-N6-C7 -3°; C5-N6-C7-O8 4°; N6-C7-C9-C10 92°; C7-C9-C10-C11 -173°; hydrogen bond O16-H···N17 1.93 Å | 0.0 |
| 2 | C1-C2-C3-C4 178°; C4-C5-N6-C7 -2°; C5-N6-C7-O8 2°; N6-C7-C9-C10 -166°; C7-C9-C10-C11 72°; hydrogen bond O16-H···N17 1.94 Å | 1.1 |
| 3 | C1-C2-C3-C4 178°; C4-C5-N6-C7 0°; C5-N6-C7-O8 0°; N6-C7-C9-C10 -177°; C7-C9-C10-C11 -178°; hydrogen bond O16-H···N17 1.93 Å | 3.2 |
| 4 | C1-C2-C3-C4 177°; C4-C5-N6-C7 -1°; C5-N6-C7-O8 1°; N6-C7-C9-C10 67°; C7-C9-C10-C11 60°; hydrogen bond O16-H···N17 1.93 Å | 3.8 |
| 5 | C1-C2-C3-C4 -179°; C4-C5-N6-C7 -1°; C5-N6-C7-O8 0°; N6-C7-C9-C10 167°; C7-C9-C10-C11 179°; hydrogen bond O16-H···N17 1.93 Å | 4.4 |